Enthalpies of homolysis, calculated (gas phase, 298.15 K, from a machine-learned potential, ±0.02 eV)

NS(=O)(=O)C12CCCC1NCC2

bond: radicals formed, enthalpy of homolysis (eV)
N-H: [NH]S(=O)(=O)C12CCCC1NCC2 + [H], 4.597
C-H: NS(=O)(=O)C12CC[CH]C1NCC2 + [H], 4.365
C-H: NS(=O)(=O)C12C[CH]CC1NCC2 + [H], 4.340
C-H: NS(=O)(=O)C12[CH]CNC1CCC2 + [H], 4.305
C-H: NS(=O)(=O)C12[CH]CCC1NCC2 + [H], 4.243
C-H: NS(=O)(=O)C12C[CH]NC1CCC2 + [H], 4.110
N-H: NS(=O)(=O)C12CCCC1[N]CC2 + [H], 4.066
C-H: NS(=O)(=O)C12CCC[C]1NCC2 + [H], 4.020
C-S: N[S](=O)=O + C1C[C]2CCNC2C1, 3.376
N-S: [NH2] + O=[S](=O)C12CCCC1NCC2, 3.330

NS(=O)(=O)C1CC(NO)CC(C(=O)O)C1

O-H: NS(=O)(=O)C1CC(NO)CC(C([O])=O)C1 + [H], 4.768
C-O: NS(=O)(=O)C1CC([C]=O)CC(NO)C1 + [OH], 4.744
N-H: [NH]S(=O)(=O)C1CC(NO)CC(C(=O)O)C1 + [H], 4.599
C-H: NS(=O)(=O)C1CC(NO)[CH]C(C(=O)O)C1 + [H], 4.355
C-H: NS(=O)(=O)C1[CH]C(C(=O)O)CC(NO)C1 + [H], 4.319
C-H: NS(=O)(=O)C1[CH]C(NO)CC(C(=O)O)C1 + [H], 4.317
C-H: NS(=O)(=O)[C]1CC(NO)CC(C(=O)O)C1 + [H], 4.247
C-H: NS(=O)(=O)C1C[C](NO)CC(C(=O)O)C1 + [H], 4.085
C-C: NS(=O)(=O)C1C[CH]CC(NO)C1 + O=[C]O, 3.970
C-H: NS(=O)(=O)C1C[C](C(=O)O)CC(NO)C1 + [H], 3.932
N-H: NS(=O)(=O)C1CC([N]O)CC(C(=O)O)C1 + [H], 3.545
N-S: [NH2] + O=C(O)C1CC(NO)CC([S](=O)=O)C1, 3.378
O-H: NS(=O)(=O)C1CC(N[O])CC(C(=O)O)C1 + [H], 3.308
C-S: N[S](=O)=O + O=C(O)C1C[CH]CC(NO)C1, 3.292
C-N: NS(=O)(=O)C1C[CH]CC(C(=O)O)C1 + [NH]O, 3.090
N-O: [NH]C1CC(C(=O)O)CC(S(N)(=O)=O)C1 + [OH], 2.792

NS(=O)(=O)C1CC2(S(N)(=O)=O)OCCCNC2N1

N-H: [NH]S(=O)(=O)C1CC2(S(N)(=O)=O)OCCCNC2N1 + [H], 4.653
N-H: [NH]S(=O)(=O)C12CC(S(N)(=O)=O)NC1NCCCO2 + [H], 4.633
N-H: NS(=O)(=O)C1CC2(S(N)(=O)=O)OCCCNC2[N]1 + [H], 4.371
C-H: NS(=O)(=O)C1CC2(S(N)(=O)=O)OC[CH]CNC2N1 + [H], 4.347
C-H: NS(=O)(=O)C1CC2(S(N)(=O)=O)O[CH]CCNC2N1 + [H], 4.291
C-H: NS(=O)(=O)C1[CH]C2(S(N)(=O)=O)OCCCNC2N1 + [H], 4.251
C-H: NS(=O)(=O)C1CC2(S(N)(=O)=O)OCC[CH]NC2N1 + [H], 4.203
N-H: NS(=O)(=O)C1CC2(S(N)(=O)=O)OCCC[N]C2N1 + [H], 4.129
C-H: NS(=O)(=O)[C]1CC2(S(N)(=O)=O)OCCCNC2N1 + [H], 3.828
C-H: NS(=O)(=O)C1CC2(S(N)(=O)=O)OCCCN[C]2N1 + [H], 3.666
N-S: NS(=O)(=O)C1CC2([S](=O)=O)OCCCNC2N1 + [NH2], 3.326
N-S: [NH2] + NS(=O)(=O)C12CC([S](=O)=O)NC1NCCCO2, 3.123
C-S: N[S](=O)=O + NS(=O)(=O)C12C[CH]NC1NCCCO2, 3.002
C-S: NS(=O)(=O)C1C[C]2OCCCNC2N1 + N[S](=O)=O, 2.934

NS(=O)(=O)C1CC2OCCC21

N-H: [NH]S(=O)(=O)C1CC2OCCC21 + [H], 4.643
C-H: NS(=O)(=O)C1CC2OCC[C]21 + [H], 4.493
C-H: NS(=O)(=O)C1C[C]2OCCC21 + [H], 4.410
C-H: NS(=O)(=O)C1[CH]C2OCCC21 + [H], 4.362
C-H: NS(=O)(=O)[C]1CC2OCCC12 + [H], 4.325
C-H: NS(=O)(=O)C1CC2OC[CH]C21 + [H], 4.307
C-H: NS(=O)(=O)C1CC2O[CH]CC21 + [H], 4.098
N-S: [NH2] + O=[S](=O)C1CC2OCCC21, 3.381
C-S: N[S](=O)=O + [CH]1CC2OCCC12, 3.327